Calculated bond strengths (isolated molecules, 298.15 K, some bonds left out, ±0.02 eV)

O=C(O)c1ccns1:

{"bond": "C-H", "radicals_formed": "O=C(O)c1[c]cns1 + [H]", "bond_dissociation_enthalpy_ev": 5.112}
{"bond": "C-H", "radicals_formed": "O=C(O)c1c[c]ns1 + [H]", "bond_dissociation_enthalpy_ev": 4.846}
{"bond": "O-H", "radicals_formed": "[O]C(=O)c1ccns1 + [H]", "bond_dissociation_enthalpy_ev": 4.823}
{"bond": "C-O", "radicals_formed": "O=[C]c1ccns1 + [OH]", "bond_dissociation_enthalpy_ev": 4.734}
{"bond": "C-C", "radicals_formed": "O=[C]O + [c]1ccns1", "bond_dissociation_enthalpy_ev": 4.713}

C=CC(COC)OC=CCOC:

{"bond": "C-H", "radicals_formed": "[CH]=CC(COC)OC=CCOC + [H]", "bond_dissociation_enthalpy_ev": 4.853}
{"bond": "C-H", "radicals_formed": "C=CC(COC)OC=[C]COC + [H]", "bond_dissociation_enthalpy_ev": 4.795}
{"bond": "C-H", "radicals_formed": "C=[C]C(COC)OC=CCOC + [H]", "bond_dissociation_enthalpy_ev": 4.759}
{"bond": "C-H", "radicals_formed": "C=CC(COC)O[C]=CCOC + [H]", "bond_dissociation_enthalpy_ev": 4.714}
{"bond": "C-O", "radicals_formed": "C=CC([O])COC + [CH]=CCOC", "bond_dissociation_enthalpy_ev": 4.337}
{"bond": "C-C", "radicals_formed": "[CH]=COC(C=C)COC + [CH2]OC", "bond_dissociation_enthalpy_ev": 4.280}
{"bond": "C-C", "radicals_formed": "[CH]=C + COC[CH]OC=CCOC", "bond_dissociation_enthalpy_ev": 4.252}
{"bond": "C-H", "radicals_formed": "[CH2]OCC(C=C)OC=CCOC + [H]", "bond_dissociation_enthalpy_ev": 4.195}
{"bond": "C-H", "radicals_formed": "[CH2]OCC=COC(C=C)COC + [H]", "bond_dissociation_enthalpy_ev": 4.184}
{"bond": "C-H", "radicals_formed": "C=CC([CH]OC)OC=CCOC + [H]", "bond_dissociation_enthalpy_ev": 4.110}
{"bond": "C-O", "radicals_formed": "[CH2]C(C=C)OC=CCOC + C[O]", "bond_dissociation_enthalpy_ev": 3.729}
{"bond": "C-O", "radicals_formed": "C=CC(COC)OC=CC[O] + [CH3]", "bond_dissociation_enthalpy_ev": 3.658}
{"bond": "C-O", "radicals_formed": "C=CC(C[O])OC=CCOC + [CH3]", "bond_dissociation_enthalpy_ev": 3.613}
{"bond": "C-H", "radicals_formed": "C=C[C](COC)OC=CCOC + [H]", "bond_dissociation_enthalpy_ev": 3.590}
{"bond": "C-H", "radicals_formed": "C=CC(COC)OC=C[CH]OC + [H]", "bond_dissociation_enthalpy_ev": 3.548}
{"bond": "C-O", "radicals_formed": "[CH2]C=COC(C=C)COC + C[O]", "bond_dissociation_enthalpy_ev": 3.029}
{"bond": "C-C", "radicals_formed": "C=C[CH]OC=CCOC + [CH2]OC", "bond_dissociation_enthalpy_ev": 3.014}
{"bond": "C-O", "radicals_formed": "C=C[CH]COC + COCC=C[O]", "bond_dissociation_enthalpy_ev": 2.184}

Cc1cnc(F)[nH]1:

{"bond": "C-F", "radicals_formed": "Cc1cn[c][nH]1 + [F]", "bond_dissociation_enthalpy_ev": 5.602}
{"bond": "C-H", "radicals_formed": "Cc1[c]nc(F)[nH]1 + [H]", "bond_dissociation_enthalpy_ev": 5.137}
{"bond": "C-C", "radicals_formed": "[CH3] + Fc1nc[c][nH]1", "bond_dissociation_enthalpy_ev": 4.880}
{"bond": "C-H", "radicals_formed": "[CH2]c1cnc(F)[nH]1 + [H]", "bond_dissociation_enthalpy_ev": 3.819}

NCc1ccc2nc(Cl)[nH]c2c1:

{"bond": "C-H", "radicals_formed": "NCc1c[c]c2nc(Cl)[nH]c2c1 + [H]", "bond_dissociation_enthalpy_ev": 4.973}
{"bond": "C-H", "radicals_formed": "NCc1[c]c2[nH]c(Cl)nc2cc1 + [H]", "bond_dissociation_enthalpy_ev": 4.948}
{"bond": "C-H", "radicals_formed": "NCc1[c]cc2nc(Cl)[nH]c2c1 + [H]", "bond_dissociation_enthalpy_ev": 4.900}
{"bond": "N-H", "radicals_formed": "[NH]Cc1ccc2nc(Cl)[nH]c2c1 + [H]", "bond_dissociation_enthalpy_ev": 4.325}
{"bond": "C-Cl", "radicals_formed": "NCc1ccc2n[c][nH]c2c1 + [Cl]", "bond_dissociation_enthalpy_ev": 4.278}
{"bond": "N-H", "radicals_formed": "NCc1ccc2c(c1)[N]C(Cl)=N2 + [H]", "bond_dissociation_enthalpy_ev": 4.186}
{"bond": "C-C", "radicals_formed": "[CH2]N + Clc1nc2cc[c]cc2[nH]1", "bond_dissociation_enthalpy_ev": 4.161}
{"bond": "C-H", "radicals_formed": "N[CH]c1ccc2nc(Cl)[nH]c2c1 + [H]", "bond_dissociation_enthalpy_ev": 3.489}
{"bond": "C-N", "radicals_formed": "[NH2] + [CH2]c1ccc2nc(Cl)[nH]c2c1", "bond_dissociation_enthalpy_ev": 3.174}